## Proton affinities (calculated, isolated molecules, 298.15 K, ±2 kJ/mol)

### CC(C)C(O)C(O)CF

{"ion_formed": "CC(C)C([OH2+])C(O)CF", "atom": "O", "proton_affinity_kj_per_mol": 830.5}
{"ion_formed": "CC(C)C(O)C([OH2+])CF", "atom": "O", "proton_affinity_kj_per_mol": 819.5}

### NCC1CCCO1

{"ion_formed": "[NH3+]CC1CCCO1", "atom": "N", "proton_affinity_kj_per_mol": 942.0}

### COCCCCCS

{"ion_formed": "C[OH+]CCCCCS", "atom": "O", "proton_affinity_kj_per_mol": 874.1}
{"ion_formed": "COCCCCC[SH2+]", "atom": "S", "proton_affinity_kj_per_mol": 835.4}

### CC#CC=[O+][O-]

{"ion_formed": "CC#CC=[OH+2][O-]", "atom": "O", "proton_affinity_kj_per_mol": 627.4}

### CC1CC(O)C(=O)O1

{"ion_formed": "CC1CC(O)C(=[OH+])O1", "atom": "O", "proton_affinity_kj_per_mol": 837.5}
{"ion_formed": "CC1CC([OH2+])C(=O)O1", "atom": "O", "proton_affinity_kj_per_mol": 760.4}
{"ion_formed": "CC1CC(O)C(=O)[OH+]1", "atom": "O", "proton_affinity_kj_per_mol": 755.9}

### COC(=O)C1C=C1C=O

{"ion_formed": "COC(=[OH+])C1C=C1C=O", "atom": "O", "proton_affinity_kj_per_mol": 856.6}
{"ion_formed": "C[OH+]C(=O)C1C=C1C=O", "atom": "O", "proton_affinity_kj_per_mol": 793.9}

### C=CCC(N)CN(C)C

{"ion_formed": "C=CCC(N)C[NH+](C)C", "atom": "N", "proton_affinity_kj_per_mol": 996.9}
{"ion_formed": "C=CCC([NH3+])CN(C)C", "atom": "N", "proton_affinity_kj_per_mol": 972.8}

### CC#CC(C)OC(C)=O

{"ion_formed": "CC#CC(C)OC(C)=[OH+]", "atom": "O", "proton_affinity_kj_per_mol": 856.9}
{"ion_formed": "CC#CC(C)[OH+]C(C)=O", "atom": "O", "proton_affinity_kj_per_mol": 776.6}